**Computed geometry and vibrations (isolated molecules, Å, at the energy minimum)**

O=S(=O)(NCO)c1cccc(C(F)(F)F)c1, C8H8F3NO3S

24
C8H8F3NO3S
C -0.3043 -0.2149 1.2184
H -0.0920 2.9906 2.3001
H -0.8025 -1.1481 1.4351
O 0.3197 -1.6849 -3.9581
H -0.1702 -0.0287 -2.8176
C -0.4667 -1.0663 -2.9827
O 0.9662 -2.7024 0.0718
H -0.7466 -2.6927 -1.6850
F -0.8638 1.0412 4.2984
N -0.4402 -1.7284 -1.6866
H -1.4908 -1.0883 -3.3418
H 1.9894 1.0732 -0.9297
O 2.0221 -1.2511 -1.6599
H 1.5327 3.1064 0.4395
C 0.1103 2.1169 1.6970
C 1.2745 1.0505 -0.1207
C 1.0184 2.1812 0.6526
C 0.6072 -0.1303 0.1681
F -2.4103 1.8561 3.0486
C -0.5460 0.9172 1.9765
H 1.2349 -1.6217 -3.6637
S 0.9242 -1.5722 -0.7949
F -2.1639 -0.2792 3.2010
C -1.5024 0.8759 3.1334

Vibrational wavenumbers, cm⁻¹: 8, 16, 41, 92, 112, 135, 160, 216, 231, 273, 292, 324, 337, 373, 395, 431, 463, 479, 519, 526, 565, 588, 590, 631, 650, 660, 707, 729, 821, 823, 868, 931, 958, 1011, 1015, 1033, 1086, 1096, 1102, 1111, 1132, 1185, 1190, 1191, 1218, 1254, 1315, 1341, 1362, 1387, 1390, 1443, 1454, 1465, 1517, 1520, 1635, 1660, 3053, 3144, 3198, 3210, 3220, 3221, 3564, 3786
Zero-point energy: 439.4 kJ/mol
Entropy at 298.15 K (vibrations below 60 cm^-1 counted as 60): 506.5 J/(mol K)
Rotational constants (GHz): 0.991, 0.245, 0.233

Br/C=N/COc1ccccc1, C8H8BrNO

19
C8H8BrNO
C -0.5730 -0.3787 -1.7503
H 0.7753 -0.5116 1.3705
C 1.6774 -1.2451 -1.8151
H -2.7028 0.2607 1.9249
H 2.5175 -1.6263 -2.3768
C 1.7560 -1.1202 -0.4361
C 0.5063 -0.8684 -2.4689
H -0.3786 2.2526 0.6493
C -0.4855 -0.2608 -0.3645
O -1.6014 0.2414 0.2553
C -0.4064 2.1453 1.7289
H -1.4915 -0.0879 -2.2391
H 0.4313 -0.9597 -3.5430
Br 0.5032 3.5427 2.6195
N -0.9545 1.2284 2.3809
C 0.6813 -0.6237 0.3005
H -1.2657 -0.7726 2.0183
H 2.6617 -1.3997 0.0831
C -1.6504 0.1837 1.6626

Vibrational wavenumbers, cm⁻¹: 33, 57, 141, 166, 197, 241, 275, 331, 410, 421, 516, 547, 605, 630, 704, 766, 786, 832, 838, 903, 908, 981, 1000, 1001, 1016, 1044, 1078, 1091, 1115, 1172, 1196, 1250, 1305, 1309, 1341, 1360, 1406, 1490, 1500, 1533, 1638, 1651, 1691, 3063, 3128, 3144, 3187, 3194, 3205, 3210, 3216
Zero-point energy: 381.7 kJ/mol
Entropy at 298.15 K (vibrations below 60 cm^-1 counted as 60): 422.6 J/(mol K)
Rotational constants (GHz): 1.606, 0.348, 0.315

Br/C=N\COc1ccccc1, C8H8BrNO

19
C8H8BrNO
C 0.1884 1.9256 2.3074
N -0.4734 -0.7248 -2.2649
O 1.1043 -0.9502 -0.5425
H -1.7818 -0.5290 -3.8299
C -0.8361 1.3964 1.5379
C -0.5782 0.4322 0.5640
C 1.7659 0.5249 1.1388
C -1.3370 -1.1428 -3.0599
C 1.4936 1.4837 2.1004
H -1.3904 0.0570 -0.0380
C 0.7286 -0.0034 0.3718
H -1.8521 1.7358 1.6821
H -0.0224 2.6750 3.0562
H 2.3028 1.8871 2.6925
H -0.6942 -1.9572 -0.5930
H 2.7708 0.1686 0.9658
C 0.0951 -1.5965 -1.2586
H 0.5720 -2.4481 -1.7404
Br -2.0560 -2.9342 -3.0897

Vibrational wavenumbers, cm⁻¹: 20, 36, 99, 123, 204, 272, 338, 417, 426, 445, 514, 543, 613, 635, 689, 701, 764, 802, 830, 841, 901, 977, 981, 997, 1016, 1046, 1088, 1113, 1127, 1171, 1197, 1263, 1290, 1304, 1341, 1361, 1417, 1487, 1494, 1535, 1640, 1653, 1708, 3026, 3111, 3185, 3193, 3202, 3206, 3213, 3224
Zero-point energy: 381.5 kJ/mol
Entropy at 298.15 K (vibrations below 60 cm^-1 counted as 60): 423.2 J/(mol K)
Rotational constants (GHz): 2.774, 0.280, 0.265